Proton affinities, calculated (gas phase, 298.15 K, from a machine-learned potential, ±0.5 kcal/mol)

**CCOC=CC(C)C**

| ion formed | atom | proton affinity (kcal/mol) |
| --- | --- | --- |
| CC[OH+]C=CC(C)C | O | 191.9 |

**CCOC=Cc1ccc(OC)cc1**

| ion formed | atom | proton affinity (kcal/mol) |
| --- | --- | --- |
| CC[OH+]C=Cc1ccc(OC)cc1 | O | 196.9 |
| CCOC=Cc1ccc([OH+]C)cc1 | O | 192.0 |

**CN(C)C=COCCO**

| ion formed | atom | proton affinity (kcal/mol) |
| --- | --- | --- |
| C[NH+](C)C=COCCO | N | 228.1 |
| CN(C)C=C[OH+]CCO | O | 204.8 |

**CN(C)COC=CS(C)(=O)=O**

| ion formed | atom | proton affinity (kcal/mol) |
| --- | --- | --- |
| C[NH+](C)COC=CS(C)(=O)=O | N | 218.2 |
| CN(C)COC=CS(C)(=O)=[OH+] | O | 205.0 |